Conformers, computed (gas phase, atoms numbered as in the SMILES, hydrogens last, machine-learned potential, ±0.1 kcal/mol):

**COc1ccc(-c2ccc(N(C)C)[nH]2)cc1**

conformer: shape | energy above the lowest (kcal/mol)
- 1: C1-O2-C3-C4 -179°; C5-C6-C7-C8 26°; C9-C10-N11-C12 121° | 0.00
- 2: C1-O2-C3-C4 0°; C5-C6-C7-C8 27°; C9-C10-N11-C12 118° | 0.00
- 3: C1-O2-C3-C4 1°; C5-C6-C7-C8 159°; C9-C10-N11-C12 117° | 0.30
- 4: C1-O2-C3-C4 -180°; C5-C6-C7-C8 152°; C9-C10-N11-C12 115° | 0.32

**CO[C@@H](C)O[N+](=O)[O-]**

- 1: C1-O2-C3-C4 172°; O2-C3-O5-N6 98°; C3-O5-N6-O7 -175° | 0.00
- 2: C1-O2-C3-C4 170°; O2-C3-O5-N6 157°; C3-O5-N6-O7 -177° | 0.29
- 3: C1-O2-C3-C4 109°; O2-C3-O5-N6 70°; C3-O5-N6-O7 12° | 0.82
- 4: C1-O2-C3-C4 167°; O2-C3-O5-N6 -64°; C3-O5-N6-O7 -5° | 2.26
- 5: C1-O2-C3-C4 -50°; O2-C3-O5-N6 153°; C3-O5-N6-O7 -1° | 2.84